Distorted molecules, calculated positions (Å), displacements from the relaxed shape (Å), forces (meV/Å, ±9) and work on the way back, half of force times distance (meV). Atoms in the order of the SMILES, hydrogens last

**Nc1ccc(CCCCCl)cc1**

{"atoms": ["N", "C", "C", "C", "C", "C", "C", "C", "C", "Cl", "C", "C", "H", "H", "H", "H", "H", "H", "H", "H", "H", "H", "H", "H", "H", "H"],
 "positions": [[-1.868, 3.288, 1.693], [-1.202, 2.072, 1.291], [-2.027, 1.741, -0.029], [-1.698, 0.575, -0.677], [-0.868, -0.59, 0.123], [-0.328, -1.82, -0.367], [0.477, -1.531, -1.806], [1.7, -0.676, -1.4], [2.614, -1.317, -0.463], [3.246, -2.891, -0.642], [-0.232, -0.027, 1.344], [-0.732, 1.193, 2.022], [-2.606, 3.635, 1.462], [-1.642, 3.438, 2.672], [-2.6, 2.401, -0.627], [-1.912, 0.223, -1.485], [-1.189, -2.446, -0.559], [0.362, -2.236, 0.273], [0.818, -2.701, -2.095], [-0.088, -1.084, -2.467], [2.314, -0.587, -2.468], [1.545, 0.338, -1.375], [3.691, -0.663, -0.507], [2.342, -1.194, 0.397], [0.538, -0.585, 2.125], [-0.214, 1.407, 2.974]],
 "displacements": [[-0.055, -0.032, -0.123], [0.288, 0.009, -0.004], [-0.082, 0.063, -0.061], [-0.128, 0.118, -0.168], [-0.135, -0.169, -0.056], [-0.016, -0.089, 0.067], [-0.041, 0.03, -0.095], [-0.076, 0.045, 0.129], [-0.113, -0.09, 0.001], [-0.031, 0.01, 0.155], [0.058, 0.001, -0.096], [-0.075, 0.0, 0.027], [0.067, -0.067, 0.002], [0.144, 0.071, -0.149], [-0.006, 0.06, -0.101], [0.031, 0.041, 0.004], [0.006, -0.121, 0.117], [0.109, 0.072, -0.026], [0.026, -0.154, -0.007], [0.009, 0.005, 0.012], [0.004, 0.068, 0.009], [0.046, 0.04, -0.134], [0.066, -0.044, -0.09], [0.077, 0.055, -0.121], [0.188, 0.107, 0.116], [0.08, -0.065, -0.002]],
 "forces": [[13631.0, -4820.0, 6140.0], [-11222.0, 7119.0, -7490.0], [4239.0, -2724.0, 368.0], [4184.0, 179.0, 11857.0], [1447.0, 6963.0, 3797.0], [-1156.0, 685.0, -4923.0], [3244.0, -5420.0, 6117.0], [1089.0, -3209.0, -6842.0], [7162.0, 3080.0, -7170.0], [-204.0, -1838.0, -661.0], [-1162.0, -2006.0, 653.0], [6462.0, -6228.0, 3160.0], [-10557.0, 4077.0, -4153.0], [-380.0, 518.0, -350.0], [-362.0, 1256.0, 236.0], [-3322.0, -3096.0, -9424.0], [177.0, -847.0, -184.0], [1164.0, -1100.0, 1514.0], [-747.0, 3437.0, 206.0], [-2943.0, 1954.0, -3482.0], [-1099.0, -591.0, 2138.0], [-776.0, 2327.0, 1548.0], [-2948.0, -1276.0, 213.0], [-3101.0, 859.0, 9650.0], [-2035.0, 698.0, -2620.0], [-784.0, 0.0, -299.0]],
 "work": [[675.0], [1569.0], [271.0], [1253.0], [792.0], [186.0], [438.0], [555.0], [547.0], [57.0], [66.0], [200.0], [494.0], [-17.0], [-27.0], [134.0], [-41.0], [-4.0], [275.0], [29.0], [13.0], [75.0], [79.0], [680.0], [306.0], [31.0]]}

Sum of the work: 8636 meV. Energy above the relaxed shape: 8862 meV

**FC[C@@H]1CC[C@@H](F)C1**

{"atoms": ["F", "C", "C", "C", "C", "C", "F", "C", "H", "H", "H", "H", "H", "H", "H", "H", "H", "H"],
 "positions": [[2.544, -0.106, -0.432], [1.616, -0.642, -1.228], [0.204, -0.405, -0.69], [-0.12, 1.109, -0.501], [-0.941, 1.185, 0.809], [-1.177, -0.233, 1.205], [-2.302, -0.713, 0.552], [0.021, -0.989, 0.688], [1.685, -0.123, -2.256], [1.764, -1.701, -1.381], [-0.55, -0.805, -1.39], [0.749, 1.691, -0.471], [-0.736, 1.492, -1.35], [-1.863, 1.748, 0.704], [-0.357, 1.708, 1.55], [-1.327, -0.359, 2.307], [-0.152, -2.05, 0.673], [0.848, -0.786, 1.29]],
 "displacements": [[-0.01, -0.02, 0.022], [0.038, -0.021, 0.062], [-0.004, -0.02, 0.018], [0.02, 0.0, 0.022], [-0.012, -0.016, 0.008], [-0.009, 0.003, -0.027], [0.022, -0.006, -0.042], [0.004, 0.009, 0.006], [-0.004, 0.017, 0.006], [-0.026, -0.015, 0.009], [-0.039, 0.037, 0.002], [-0.025, -0.007, -0.008], [-0.019, 0.01, 0.017], [0.014, 0.021, 0.0], [-0.013, 0.001, -0.017], [0.004, 0.001, 0.007], [0.005, 0.022, 0.006], [-0.041, 0.004, -0.013]],
 "forces": [[1138.0, 393.0, 1124.0], [-2184.0, 743.0, -3009.0], [417.0, 772.0, -506.0], [-2077.0, -747.0, -924.0], [394.0, 771.0, -624.0], [81.0, -512.0, 1654.0], [-331.0, -82.0, -61.0], [-1596.0, -282.0, -789.0], [63.0, -809.0, 1374.0], [432.0, -365.0, 138.0], [539.0, -142.0, 256.0], [1331.0, 823.0, 220.0], [540.0, -366.0, 510.0], [-182.0, -93.0, -51.0], [183.0, -22.0, 470.0], [-108.0, 19.0, -889.0], [-94.0, -497.0, 72.0], [1453.0, 398.0, 1038.0]],
 "work": [[-3.0], [143.0], [13.0], [31.0], [11.0], [23.0], [2.0], [7.0], [3.0], [2.0], [13.0], [20.0], [3.0], [2.0], [5.0], [3.0], [5.0], [36.0]]}

Sum of the work: 320 meV. Energy above the relaxed shape: 320 meV